A distorted molecule, computed positions (Å), displacements from the relaxed shape (Å), forces (eV/Å, ±0.009) and work on the way back, half of force times distance (eV). Atoms in the order of the SMILES, hydrogens last

C=C[C@@H](N/C=C\C(C)C)C(F)(F)F

C1: at (1.815, -2.127, 2.157); moved by (-0.030, -0.029, 0.035); force (-0.683, 1.661, -0.175); work (0.017)
C2: at (1.474, -2.704, 1.029); moved by (-0.001, 0.002, 0.032); force (-0.434, -0.857, -1.885); work (0.031)
C3: at (0.385, -2.167, 0.086); moved by (0.004, 0.035, -0.007); force (-0.024, -3.128, 0.062); work (0.055)
N4: at (-0.042, -0.900, 0.420); moved by (-0.018, -0.039, 0.007); force (0.489, 3.469, -0.423); work (0.074)
C5: at (-1.272, -0.383, -0.052); moved by (0.014, 0.028, -0.070); force (-0.345, -4.595, 1.712); work (0.127)
C6: at (-1.569, 0.841, -0.295); moved by (0.017, -0.009, 0.012); force (-1.081, 3.575, -1.183); work (0.032)
C7: at (-0.609, 1.994, -0.395); moved by (-0.018, 0.022, -0.009); force (1.498, -1.432, -0.360); work (0.028)
C8: at (-1.074, 3.030, -1.396); moved by (-0.017, -0.006, -0.022); force (0.058, 0.578, 1.006); work (0.013)
C9: at (-0.345, 2.571, 0.981); moved by (-0.010, -0.021, -0.008); force (0.939, 1.471, 0.284); work (0.021)
C10: at (0.809, -2.361, -1.384); moved by (-0.010, -0.030, -0.018); force (-0.313, 2.898, 0.543); work (0.047)
F11: at (-0.202, -1.982, -2.200); moved by (-0.036, 0.020, 0.003); force (0.431, -0.377, 0.163); work (0.011)
F12: at (1.166, -3.563, -1.684); moved by (-0.022, 0.021, -0.026); force (0.422, -1.334, -0.376); work (0.014)
F13: at (1.846, -1.504, -1.651); moved by (-0.011, 0.028, -0.015); force (-0.426, -0.685, -0.074); work (0.007)
H14: at (1.387, -1.160, 2.456); moved by (0.021, 0.029, 0.002); force (0.061, -0.642, -0.091); work (0.009)
H15: at (2.601, -2.507, 2.722); moved by (-0.027, 0.009, -0.014); force (1.073, -0.658, 1.025); work (0.025)
H16: at (1.949, -3.642, 0.664); moved by (-0.008, -0.018, -0.026); force (-0.328, 0.776, 0.526); work (0.013)
H17: at (-0.483, -2.861, 0.192); moved by (0.009, -0.007, 0.007); force (0.398, 0.327, -0.083); work (0.000)
H18: at (0.700, -0.194, 0.267); moved by (-0.017, -0.008, -0.026); force (-0.449, -0.674, 0.342); work (-0.002)
H19: at (-2.060, -1.167, 0.056); moved by (-0.008, 0.008, 0.009); force (0.512, 0.779, -0.400); work (0.001)
H20: at (-2.606, 1.136, -0.486); moved by (0.020, 0.056, 0.019); force (0.240, -0.476, 0.110); work (0.010)
H21: at (0.375, 1.559, -0.780); moved by (0.016, -0.010, -0.022); force (-0.936, 0.563, 0.382); work (0.015)
H22: at (-0.325, 3.819, -1.465); moved by (-0.001, -0.018, -0.003); force (-0.138, 0.122, -0.012); work (0.001)
H23: at (-2.014, 3.457, -1.028); moved by (-0.016, -0.018, 0.009); force (0.108, 0.102, -0.206); work (0.003)
H24: at (-1.227, 2.634, -2.374); moved by (-0.007, 0.026, -0.011); force (-0.147, -0.437, -0.636); work (0.002)
H25: at (-0.004, 1.834, 1.713); moved by (-0.006, -0.008, 0.008); force (0.055, -0.019, -0.284); work (0.001)
H26: at (0.428, 3.407, 0.923); moved by (0.010, 0.028, -0.007); force (-0.872, -1.029, 0.123); work (0.019)
H27: at (-1.248, 3.016, 1.402); moved by (0.007, -0.014, 0.022); force (-0.106, 0.023, -0.088); work (0.001)

Sum of the work: 0.572 eV. Energy above the relaxed shape: 0.565 eV